Bond lengths and angles, computed (isolated molecules, atoms numbered as in the SMILES, hydrogens last)

**N#Cc1ccc([C@H]2C[C@@H]2S)cc1**

bond: length (Å)
- N1#C2: 1.158
- C2-C3: 1.435
- C3:C4: 1.396
- C4:C5: 1.386
- C5:C6: 1.396
- C6-C7: 1.490
- C7-C8: 1.501
- C8-C9: 1.505
- C9-S10: 1.778
- C6:C11: 1.395
- C11:C12: 1.388
- C12:C3: 1.395
- C9-C7: 1.505
- C4-H13: 1.080
- C5-H14: 1.082
- C7-H15: 1.083
- C8-H16: 1.079
- C8-H17: 1.081
- C9-H18: 1.081
- S10-H19: 1.338
- C11-H20: 1.081
- C12-H21: 1.080

angle: value (degrees)
- N1-C2-C3: 179.9
- C2-C3-C4: 119.9
- C2-C3-C12: 120.0
- C4-C3-C12: 120.2
- C3-C4-C5: 119.6
- C4-C5-C6: 120.8
- C5-C6-C7: 120.2
- C5-C6-C11: 119.0
- C7-C6-C11: 120.8
- C6-C7-C8: 120.8
- C6-C7-C9: 119.4
- C8-C7-C9: 60.1
- C7-C8-C9: 60.1
- C8-C9-S10: 120.7

**FC(F)(F)Oc1ccc2ccccc2n1**

bond: length (Å)
- F1-C2: 1.324
- C2-F3: 1.324
- C2-F4: 1.324
- C2-O5: 1.361
- O5-C6: 1.379
- C6:C7: 1.416
- C7:C8: 1.362
- C8:C9: 1.419
- C9:C10: 1.413
- C10:C11: 1.372
- C11:C12: 1.410
- C12:C13: 1.373
- C13:C14: 1.411
- C14:N15: 1.369
- N15:C6: 1.290
- C14:C9: 1.414
- C7-H16: 1.079
- C8-H17: 1.082
- C10-H18: 1.082
- C11-H19: 1.080
- C12-H20: 1.081
- C13-H21: 1.080

angle: value (degrees)
- F1-C2-F3: 108.7
- F1-C2-F4: 108.2
- F1-C2-O5: 112.7
- F3-C2-F4: 108.2
- F3-C2-O5: 112.7
- F4-C2-O5: 106.1
- C2-O5-C6: 119.9
- O5-C6-C7: 113.4
- O5-C6-N15: 120.4
- C7-C6-N15: 126.3
- C6-C7-C8: 117.1
- C7-C8-C9: 119.7
- C8-C9-C10: 122.9
- C8-C9-C14: 117.7

**C=CO[C@H](O)/C=C/CC(C)=O**

bond: length (Å)
- C1=C2: 1.332
- C2-O3: 1.364
- O3-C4: 1.417
- C4-O5: 1.393
- C4-C6: 1.500
- C6=C7: 1.331
- C7-C8: 1.493
- C8-C9: 1.519
- C9-C10: 1.507
- C9=O11: 1.209
- C1-H12: 1.077
- C1-H13: 1.078
- C2-H14: 1.080
- C4-H15: 1.093
- O5-H16: 0.962
- C6-H17: 1.083
- C7-H18: 1.083
- C8-H19: 1.092
- C8-H20: 1.096
- C10-H21: 1.090
- C10-H22: 1.090
- C10-H23: 1.085

angle: value (degrees)
- C1-C2-O3: 127.9
- C2-O3-C4: 116.7
- O3-C4-O5: 112.3
- O3-C4-C6: 105.6
- O5-C4-C6: 113.8
- C4-C6-C7: 123.7
- C6-C7-C8: 123.4
- C7-C8-C9: 113.4
- C8-C9-C10: 115.8
- C8-C9-O11: 122.0
- C10-C9-O11: 122.2

**C[C@H]1c2[nH]nnc2[C@]2([Si](C)(C)C)[C@@H](CO)[C@H](B(O)O)S[C@@H]12**

bond: length (Å)
- C1-C2: 1.521
- C2-C3: 1.506
- C3:N4: 1.345
- N4:N5: 1.355
- N5:N6: 1.308
- N6:C7: 1.358
- C7-C8: 1.503
- C8-Si9: 1.946
- Si9-C10: 1.869
- Si9-C11: 1.874
- Si9-C12: 1.873
- C8-C13: 1.545
- C13-C14: 1.522
- C14-O15: 1.430
- C13-C16: 1.577
- C16-B17: 1.605
- B17-O18: 1.357
- B17-O19: 1.353
- C16-S20: 1.866
- S20-C21: 1.798
- C21-C2: 1.552
- C7:C3: 1.373
- C21-C8: 1.560
- C1-H22: 1.090
- C1-H23: 1.081
- C1-H24: 1.090
- C2-H25: 1.092
- N4-H26: 1.004
- C10-H27: 1.092
- C10-H28: 1.090
- C10-H29: 1.089
- C11-H30: 1.089
- C11-H31: 1.090
- C11-H32: 1.092
- C12-H33: 1.093
- C12-H34: 1.089
- C12-H35: 1.089
- C13-H36: 1.098
- C14-H37: 1.091
- C14-H38: 1.087
- O15-H39: 0.960
- C16-H40: 1.093
- O18-H41: 0.964
- O19-H42: 0.967
- C21-H43: 1.095

angle: value (degrees)
- C1-C2-C3: 117.3
- C1-C2-C21: 119.6
- C3-C2-C21: 94.9
- C2-C3-N4: 140.0
- C2-C3-C7: 115.8
- N4-C3-C7: 104.1
- C3-N4-N5: 110.7
- N4-N5-N6: 107.8
- N5-N6-C7: 108.1
- N6-C7-C8: 138.8
- N6-C7-C3: 109.4
- C8-C7-C3: 111.4
- C7-C8-Si9: 106.9
- C7-C8-C13: 122.2

**COC(=O)Cc1ncc(O[C@]2(N)CNC[C@@]2(CO)C(C)=O)s1**

bond: length (Å)
- C1-O2: 1.433
- O2-C3: 1.340
- C3=O4: 1.202
- C3-C5: 1.514
- C5-C6: 1.490
- C6:N7: 1.300
- N7:C8: 1.372
- C8:C9: 1.363
- C9-O10: 1.344
- O10-C11: 1.483
- C11-N12: 1.415
- C11-C13: 1.523
- C13-N14: 1.465
- N14-C15: 1.475
- C15-C16: 1.538
- C16-C17: 1.528
- C17-O18: 1.417
- C16-C19: 1.538
- C19-C20: 1.505
- C19=O21: 1.216
- C9:S22: 1.740
- S22:C6: 1.728
- C16-C11: 1.543
- C1-H23: 1.087
- C1-H24: 1.087
- C1-H25: 1.083
- C5-H26: 1.091
- C5-H27: 1.089
- C8-H28: 1.079
- N12-H29: 1.012
- N12-H30: 1.010
- C13-H31: 1.089
- C13-H32: 1.090
- N14-H33: 1.007
- C15-H34: 1.092
- C15-H35: 1.092
- C17-H36: 1.093
- C17-H37: 1.085
- O18-H38: 0.963
- C20-H39: 1.086
- C20-H40: 1.090
- C20-H41: 1.088

angle: value (degrees)
- C1-O2-C3: 114.4
- O2-C3-O4: 124.1
- O2-C3-C5: 110.1
- O4-C3-C5: 125.8
- C3-C5-C6: 112.7
- C5-C6-N7: 123.0
- C5-C6-S22: 121.8
- N7-C6-S22: 115.1
- C6-N7-C8: 111.0
- N7-C8-C9: 115.7
- C8-C9-O10: 127.1
- C8-C9-S22: 109.3
- O10-C9-S22: 123.4
- C9-O10-C11: 116.9

**Nc1ccc(-c2cc(C3CCC3)no2)cc1**

bond: length (Å)
- N1-C2: 1.392
- C2:C3: 1.397
- C3:C4: 1.385
- C4:C5: 1.397
- C5-C6: 1.456
- C6:C7: 1.361
- C7:C8: 1.422
- C8-C9: 1.483
- C9-C10: 1.549
- C10-C11: 1.544
- C11-C12: 1.544
- C8:N13: 1.310
- N13:O14: 1.397
- C5:C15: 1.397
- C15:C16: 1.384
- C16:C2: 1.398
- O14:C6: 1.346
- C12-C9: 1.549
- N1-H17: 1.006
- N1-H18: 1.006
- C3-H19: 1.082
- C4-H20: 1.080
- C7-H21: 1.075
- C9-H22: 1.089
- C10-H23: 1.090
- C10-H24: 1.087
- C11-H25: 1.089
- C11-H26: 1.087
- C12-H27: 1.090
- C12-H28: 1.087
- C15-H29: 1.081
- C16-H30: 1.082

angle: value (degrees)
- N1-C2-C3: 120.7
- N1-C2-C16: 120.6
- C3-C2-C16: 118.7
- C2-C3-C4: 120.7
- C3-C4-C5: 120.7
- C4-C5-C6: 121.1
- C4-C5-C15: 118.5
- C6-C5-C15: 120.4
- C5-C6-C7: 133.3
- C5-C6-O14: 117.2
- C7-C6-O14: 109.5
- C6-C7-C8: 104.2
- C7-C8-C9: 128.3
- C7-C8-N13: 111.4